# Computed deprotonation enthalpies (gas phase, 298.15 K, machine-learned potential, ±2 kJ/mol)

## COCC(N)CS(C)(=O)=O

| ion formed | atom | deprotonation enthalpy (kJ/mol) |
| --- | --- | --- |
| [CH2-]S(=O)(=O)CC(N)COC | C | 1521.3 |
| COCC(N)[CH-]S(C)(=O)=O | C | 1523.8 |
| COCC([NH-])CS(C)(=O)=O | N | 1566.1 |

## O=C(NCF)OCBr

| ion formed | atom | deprotonation enthalpy (kJ/mol) |
| --- | --- | --- |
| O=C([N-]CF)OCBr | N | 1434.7 |